# Computed conformers (isolated molecules, atoms numbered as in the SMILES, hydrogens last, from a machine-learned potential, ±0.4 kJ/mol)

## O=C(CO)NO

| conformer | shape | ΔE (kJ/mol) |
| --- | --- | --- |
| 1 | O1-C2-C3-O4 180°; C2-C3-O4-H9 -84°; O1-C2-N5-O6 11°; C2-N5-O6-H11 -4°; hydrogen bond O6-H···O1 1.97 Å | 0.0 |
| 2 | O1-C2-C3-O4 -171°; C2-C3-O4-H9 -172°; O1-C2-N5-O6 10°; C2-N5-O6-H11 -5°; hydrogen bond O6-H···O1 1.98 Å | 1.0 |
| 3 | O1-C2-C3-O4 23°; C2-C3-O4-H9 -23°; O1-C2-N5-O6 -9°; C2-N5-O6-H11 2°; hydrogen bond O4-H···O1 2.12 Å; hydrogen bond O6-H···O1 1.99 Å | 3.0 |
| 4 | O1-C2-C3-O4 4°; C2-C3-O4-H9 -3°; O1-C2-N5-O6 160°; C2-N5-O6-H11 119°; hydrogen bond O4-H···O1 2.02 Å | 3.9 |
| 5 | O1-C2-C3-O4 131°; C2-C3-O4-H9 -73°; O1-C2-N5-O6 156°; C2-N5-O6-H11 85°; hydrogen bond O6-H···O4 2.25 Å | 17.2 |

## CCNC(=O)OCSC

| conformer | shape | ΔE (kJ/mol) |
| --- | --- | --- |
| 1 | C1-C2-N3-C4 80°; C2-N3-C4-O5 8°; N3-C4-O6-C7 -175°; C4-O6-C7-S8 97°; O6-C7-S8-C9 -78° | 0.0 |
| 2 | C1-C2-N3-C4 80°; C2-N3-C4-O5 10°; N3-C4-O6-C7 -171°; C4-O6-C7-S8 84°; O6-C7-S8-C9 71° | 0.9 |
| 3 | C1-C2-N3-C4 -81°; C2-N3-C4-O5 -9°; N3-C4-O6-C7 177°; C4-O6-C7-S8 -178°; O6-C7-S8-C9 70° | 4.5 |
| 4 | C1-C2-N3-C4 161°; C2-N3-C4-O5 -9°; N3-C4-O6-C7 178°; C4-O6-C7-S8 180°; O6-C7-S8-C9 70° | 6.7 |

## C=C(C)CSSCC(C)=O

| conformer | shape | ΔE (kJ/mol) |
| --- | --- | --- |
| 1 | C1-C2-C4-S5 112°; C2-C4-S5-S6 -64°; C4-S5-S6-C7 89°; S5-S6-C7-C8 52°; S6-C7-C8-C9 53° | 0.0 |
| 2 | C1-C2-C4-S5 110°; C2-C4-S5-S6 -68°; C4-S5-S6-C7 89°; S5-S6-C7-C8 89°; S6-C7-C8-C9 -78° | 7.1 |
| 3 | C1-C2-C4-S5 100°; C2-C4-S5-S6 162°; C4-S5-S6-C7 -91°; S5-S6-C7-C8 68°; S6-C7-C8-C9 76° | 7.6 |
| 4 | C1-C2-C4-S5 -98°; C2-C4-S5-S6 -157°; C4-S5-S6-C7 78°; S5-S6-C7-C8 49°; S6-C7-C8-C9 57° | 8.5 |
| 5 | C1-C2-C4-S5 -101°; C2-C4-S5-S6 -164°; C4-S5-S6-C7 -88°; S5-S6-C7-C8 70°; S6-C7-C8-C9 77° | 8.9 |

## CCOCSCOC(=O)c1nnno1

| conformer | shape | ΔE (kJ/mol) |
| --- | --- | --- |
| 1 | C1-C2-O3-C4 179°; C2-O3-C4-S5 69°; O3-C4-S5-C6 55°; C4-S5-C6-O7 -86°; S5-C6-O7-C8 -78° | 0.0 |
| 2 | C1-C2-O3-C4 172°; C2-O3-C4-S5 67°; O3-C4-S5-C6 57°; C4-S5-C6-O7 -84°; S5-C6-O7-C8 160° | 0.0 |
| 3 | C1-C2-O3-C4 180°; C2-O3-C4-S5 -74°; O3-C4-S5-C6 -81°; C4-S5-C6-O7 35°; S5-C6-O7-C8 69° | 0.7 |
| 4 | C1-C2-O3-C4 180°; C2-O3-C4-S5 74°; O3-C4-S5-C6 62°; C4-S5-C6-O7 70°; S5-C6-O7-C8 -180° | 1.0 |
| 5 | C1-C2-O3-C4 179°; C2-O3-C4-S5 -174°; O3-C4-S5-C6 61°; C4-S5-C6-O7 66°; S5-C6-O7-C8 168° | 9.1 |

## CC(=O)N[C@@H](N)C(=O)OCN(C)C

| conformer | shape | ΔE (kJ/mol) |
| --- | --- | --- |
| 1 | C1-C2-N4-C5 -179°; C2-N4-C5-N6 70°; N4-C5-N6-H19 174°; N4-C5-C7-O8 -175°; C5-C7-O9-C10 -177° | 0.0 |
| 2 | C1-C2-N4-C5 168°; C2-N4-C5-N6 157°; N4-C5-N6-H19 173°; N4-C5-C7-O8 -2°; C5-C7-O9-C10 180° | 3.6 |
| 3 | C1-C2-N4-C5 174°; C2-N4-C5-N6 -176°; N4-C5-N6-H19 -63°; N4-C5-C7-O8 142°; C5-C7-O9-C10 -180° | 9.3 |
| 4 | C1-C2-N4-C5 -23°; C2-N4-C5-N6 163°; N4-C5-N6-H19 159°; N4-C5-C7-O8 -150°; C5-C7-O9-C10 -179° | 9.9 |

## c1ncc(COC2CCCCC2)cn1

| conformer | shape | ΔE (kJ/mol) |
| --- | --- | --- |
| 1 | C3-C4-C5-O6 140°; C4-C5-O6-C7 -74°; C5-O6-C7-C8 152°; O6 on C7 equatorial | 0.0 |
| 2 | C3-C4-C5-O6 -138°; C4-C5-O6-C7 74°; C5-O6-C7-C8 86°; O6 on C7 axial | 1.6 |
| 3 | C3-C4-C5-O6 13°; C4-C5-O6-C7 -176°; C5-O6-C7-C8 167°; O6 on C7 axial | 1.7 |
| 4 | C3-C4-C5-O6 49°; C4-C5-O6-C7 85°; C5-O6-C7-C8 156°; O6 on C7 axial | 4.3 |
| 5 | C3-C4-C5-O6 -144°; C4-C5-O6-C7 135°; C5-O6-C7-C8 163°; O6 on C7 equatorial | 7.6 |